Calculated geometry (isolated molecules, Å, at the energy minimum):

22
C6H10O5S
H 2.420 -0.541 1.273
H -2.482 -1.852 -1.008
H 2.326 -1.385 -0.302
H 1.561 3.062 -0.155
H 1.700 2.124 1.358
O 1.557 0.759 -1.865
H -0.214 -0.761 -1.415
C 0.414 -0.888 0.605
C -0.428 -1.382 -0.544
O -0.035 -0.713 1.716
H -3.992 0.895 0.506
O -1.822 1.016 -0.158
S 2.185 0.890 -0.583
C 1.880 -0.618 0.333
H -2.102 -1.968 0.698
C -1.903 -1.395 -0.206
O 3.592 1.139 -0.498
H 0.260 1.919 0.294
H -0.082 -2.390 -0.790
C 1.327 2.121 0.338
O -3.724 -0.025 0.396
C -2.438 -0.006 0.007
SMILES: CS(=O)(=O)CC(=O)CCC(=O)O

18
C4H8O5S
H -1.819 -2.254 0.759
C -0.767 -2.112 0.520
H -0.367 -3.018 0.056
S 0.980 1.251 -0.050
C -0.621 -0.974 -0.475
O -0.710 -0.939 2.472
O 0.006 -1.917 1.677
H 0.187 2.199 -2.044
O 2.321 1.649 -0.343
O -1.551 -0.565 -1.129
C 0.779 -0.410 -0.668
H 1.018 -0.383 -1.730
H -0.032 3.236 -0.605
H -1.139 1.852 -0.886
O 0.521 1.265 1.315
C -0.128 2.229 -1.005
H -0.211 -0.131 2.260
H 1.533 -0.977 -0.124
SMILES: CS(=O)(=O)CC(=O)COO

22
C5H10O5S2
S 1.771 0.754 1.677
O 0.771 -0.349 -1.383
H -1.216 1.277 0.567
O 1.078 1.993 1.465
O -3.677 0.353 -0.225
C 0.196 -0.088 -0.350
H 2.904 0.869 -0.390
C -2.450 -1.083 -2.011
C -1.095 0.697 -0.346
O -2.185 -1.481 0.546
H -3.229 -1.841 -2.036
H -1.476 -1.526 -2.202
C 0.741 -0.533 0.987
H -1.155 1.345 -1.217
H -0.051 -0.688 1.718
H -2.669 -0.287 -2.716
H 3.813 1.567 0.983
H 1.339 -1.435 0.880
S -2.487 -0.423 -0.376
C 3.201 0.734 0.646
H 3.725 -0.207 0.789
O 2.152 0.352 2.994
SMILES: CS(=O)(=O)CC(=O)CS(C)(=O)=O

18
C5H8O4S
C 0.554 -0.581 0.965
H 3.351 -0.787 -1.432
O -2.071 0.710 1.815
H 0.811 -1.560 1.363
C 2.470 -1.135 -0.899
O -2.966 2.013 0.231
H 1.639 -1.278 -1.585
H -0.560 1.309 -0.736
O 1.695 1.353 -0.485
O -0.658 -1.749 -0.704
C -1.284 0.532 -0.464
C -2.123 1.062 0.665
H -1.916 0.325 -1.324
H -3.459 2.316 1.005
S 2.086 0.150 0.292
C -0.503 -0.709 -0.103
H 2.692 -2.058 -0.365
H 0.242 0.089 1.763
SMILES: C[S@@](=O)CC(=O)CC(=O)O

27
C8H16O2S
H 1.516 0.906 -2.826
C -0.751 -1.001 0.080
O -2.542 1.477 0.526
H 2.065 -1.389 -1.910
C -2.449 -0.216 2.544
H 2.744 1.604 -1.767
O -0.154 -1.610 0.943
H -0.311 -0.470 -1.903
H -2.589 -2.085 0.382
H 0.942 1.780 0.785
C -0.128 -0.050 -0.906
H -2.742 -1.227 2.823
H -1.366 -0.121 2.531
S -3.120 0.173 0.927
H 1.088 2.220 -1.724
C 1.693 1.319 -1.831
H -2.615 -1.000 -1.042
C 1.353 0.298 -0.745
H 2.636 1.287 0.683
H -2.890 0.507 3.226
H 1.450 0.210 1.425
C 2.235 -0.936 -0.931
C 1.607 0.929 0.624
H -0.740 0.859 -0.854
H 2.037 -1.682 -0.165
H 3.287 -0.653 -0.873
C -2.257 -1.130 -0.022
SMILES: C[S@@](=O)CC(=O)CC(C)(C)C

21
C6H10O4S
H -2.687 -0.145 1.182
O 0.396 0.916 2.640
C -1.092 0.304 -0.172
C 0.026 1.265 -0.478
C 1.448 -0.351 -1.756
O -1.414 -0.587 -0.929
H 2.316 -1.565 -2.873
C -1.792 0.473 1.153
H 0.721 1.237 0.367
H -0.007 0.913 -2.615
H -0.390 2.275 -0.486
O 1.709 -0.985 -0.766
C -0.187 -1.576 1.977
H 1.434 1.729 -2.041
H 0.369 -2.029 2.794
H 0.464 -1.418 1.119
H -1.043 -2.195 1.714
O 1.836 -0.735 -2.986
S -0.771 0.004 2.597
C 0.706 0.955 -1.794
H -2.042 1.515 1.351
SMILES: C[S@@](=O)CC(=O)CCC(=O)O